## Bond dissociation enthalpy by substituent, computed (isolated molecules, 298.15 K, ±2 kJ/mol)

substituent	molecule	product	bond dissociation enthalpy (kJ/mol)
difluoromethyl	C#CCCN(C=O)CC(F)F	C#CC[CH]N(C=O)CC(F)F + [H]	406
allyl	C#CCCN(C=O)CCC=C	C#CC[CH]N(C=O)CCC=C + [H]	397
vinyl	C#CCCN(C=O)CC=C	C#CC[CH]N(C=O)CC=C + [H]	403
hydroxy	C#CCCN(C=O)CO	C#CC[CH]N(C=O)CO + [H]	408
H	C#CCCN(C)C=O	C#CC[CH]N(C)C=O + [H]	397
aminomethyl	C#CCCN(C=O)CCN	C#CC[CH]N(C=O)CCN + [H]	406
2-furyl	C#CCCN(C=O)Cc1ccco1	C#CC[CH]N(C=O)Cc1ccco1 + [H]	400
4-aminophenyl	C#CCCN(C=O)Cc1ccc(N)cc1	C#CC[CH]N(C=O)Cc1ccc(N)cc1 + [H]	402

substituent	molecule	product	bond dissociation enthalpy (kJ/mol)
formyl	CC(=O)COC(=O)C(O)C=O	CC(=O)[CH]OC(=O)C(O)C=O + [H]	387
dimethylamino	CC(=O)COC(=O)C(O)N(C)C	CC(=O)[CH]OC(=O)C(O)N(C)C + [H]	394
methylsulfonyl	CC(=O)COC(=O)C(O)S(C)(=O)=O	CC(=O)[CH]OC(=O)C(O)S(C)(=O)=O + [H]	385
H	CC(=O)COC(=O)CO	CC(=O)[CH]OC(=O)CO + [H]	385
isopropyl	CC(=O)COC(=O)C(O)C(C)C	CC(=O)[CH]OC(=O)C(O)C(C)C + [H]	380
benzyl	CC(=O)COC(=O)C(O)Cc1ccccc1	CC(=O)[CH]OC(=O)C(O)Cc1ccccc1 + [H]	379
hydroxy	CC(=O)COC(=O)C(O)O	CC(=O)[CH]OC(=O)C(O)O + [H]	386
methoxycarbonyl	COC(=O)C(O)C(=O)OCC(C)=O	COC(=O)C(O)C(=O)O[CH]C(C)=O + [H]	383
hydroxymethyl	CC(=O)COC(=O)C(O)CO	CC(=O)[CH]OC(=O)C(O)CO + [H]	382
cyclopropyl	CC(=O)COC(=O)C(O)C1CC1	CC(=O)[CH]OC(=O)C(O)C1CC1 + [H]	384
methylthio	CSC(O)C(=O)OCC(C)=O	CSC(O)C(=O)O[CH]C(C)=O + [H]	386
vinyl	C=CC(O)C(=O)OCC(C)=O	C=CC(O)C(=O)O[CH]C(C)=O + [H]	380

substituent	molecule	product	bond dissociation enthalpy (kJ/mol)
aminomethyl	NCCCCCC1CC1	[CH2]CN + [CH2]CCC1CC1	372
benzyl	c1ccc(CCCCCC2CC2)cc1	[CH2]Cc1ccccc1 + [CH2]CCC1CC1	375
methoxycarbonyl	COC(=O)CCCCC1CC1	[CH2]C(=O)OC + [CH2]CCC1CC1	359
trifluoromethyl	FC(F)(F)CCCCC1CC1	[CH2]C(F)(F)F + [CH2]CCC1CC1	390
methoxy	COCCCCC1CC1	[CH2]OC + [CH2]CCC1CC1	362
H	CCCCC1CC1	[CH3] + [CH2]CCC1CC1	374
fluoro	FCCCCC1CC1	[CH2]F + [CH2]CCC1CC1	383
dimethylphosphoryl	CP(C)(=O)CCCCC1CC1	[CH2]P(C)(C)=O + [CH2]CCC1CC1	375
phenyl	c1ccc(CCCCC2CC2)cc1	[CH2]c1ccccc1 + [CH2]CCC1CC1	323
bromo	BrCCCCC1CC1	[CH2]Br + [CH2]CCC1CC1	376
hydroxymethyl	OCCCCCC1CC1	[CH2]CO + [CH2]CCC1CC1	372
mercapto	SCCCCC1CC1	[CH2]S + [CH2]CCC1CC1	347